# Conformers, computed (isolated molecules, atoms numbered as in the SMILES, hydrogens last, machine-learned potential, ±0.004 eV)

## NCC(=O)/C=C/[C@@H](O)Cc1ccccc1

conformer: shape | energy above the lowest (eV)
1: H16-N1-C2-C3 -140°; N1-C2-C3-O4 10°; C2-C3-C5-C6 -180°; C5-C6-C7-O8 -3°; C6-C7-O8-H23 175° | 0.000
2: H16-N1-C2-C3 57°; N1-C2-C3-O4 -1°; C2-C3-C5-C6 -2°; C5-C6-C7-O8 124°; C6-C7-O8-H23 -57° | 0.037
3: H16-N1-C2-C3 23°; N1-C2-C3-O4 -12°; C2-C3-C5-C6 -1°; C5-C6-C7-O8 -4°; C6-C7-O8-H23 176° | 0.043
4: H16-N1-C2-C3 58°; N1-C2-C3-O4 0°; C2-C3-C5-C6 -2°; C5-C6-C7-O8 1°; C6-C7-O8-H23 64° | 0.048
5: H16-N1-C2-C3 59°; N1-C2-C3-O4 1°; C2-C3-C5-C6 173°; C5-C6-C7-O8 122°; C6-C7-O8-H23 70° | 0.053

## NCC(=O)/C=C\[C@@H](O)Cc1ccccc1

1: H16-N1-C2-C3 -62°; N1-C2-C3-O4 -2°; C2-C3-C5-C6 -170°; C5-C6-C7-O8 157°; C6-C7-O8-H23 176° | 0.000
2: H16-N1-C2-C3 59°; N1-C2-C3-O4 0°; C2-C3-C5-C6 -168°; C5-C6-C7-O8 156°; C6-C7-O8-H23 176° | 0.000
3: H16-N1-C2-C3 -46°; N1-C2-C3-O4 5°; C2-C3-C5-C6 139°; C5-C6-C7-O8 143°; C6-C7-O8-H23 -67° | 0.048
4: H16-N1-C2-C3 -57°; N1-C2-C3-O4 2°; C2-C3-C5-C6 160°; C5-C6-C7-O8 73°; C6-C7-O8-H23 -72°; hydrogen bond O8-H···O4 2.00 Å | 0.052
5: H16-N1-C2-C3 -58°; N1-C2-C3-O4 0°; C2-C3-C5-C6 -166°; C5-C6-C7-O8 149°; C6-C7-O8-H23 75° | 0.066

## C(=N\c1ccccn1)/c1cc2c(c3nscc13)OCC2

1: C1-N2-C3-C4 -161°; N2-C1-C9-C10 -179° | 0.000
2: C1-N2-C3-C4 159°; N2-C1-C9-C10 179° | 0.000
3: C1-N2-C3-C4 166°; N2-C1-C9-C10 0° | 0.116
4: C1-N2-C3-C4 167°; N2-C1-C9-C10 -1° | 0.116